Conformers (calculated, isolated molecules, atoms numbered as in the SMILES, hydrogens last, ±0.4 kJ/mol)

C=C[C@@]1(OC(F)(F)F)CN[C@H]2CNCC[C@@H]21:

conformer	shape	relative energy (kJ/mol)
1	C1-C2-C3-O4 5°; C2-C3-O4-C5 93°; C3-O4-C5-F6 -165°; N10 on C11 equatorial; C3 on C16 equatorial	0.0
2	C1-C2-C3-O4 -123°; C2-C3-O4-C5 45°; C3-O4-C5-F6 -77°; N10 on C11 equatorial; C3 on C16 equatorial	5.6
3	C1-C2-C3-O4 9°; C2-C3-O4-C5 84°; C3-O4-C5-F6 92°; N10 on C11 equatorial; C3 on C16 equatorial	8.2
4	C1-C2-C3-O4 134°; C2-C3-O4-C5 -32°; C3-O4-C5-F6 78°; N10 on C11 equatorial; C3 on C16 equatorial	9.2
5	C1-C2-C3-O4 2°; C2-C3-O4-C5 176°; C3-O4-C5-F6 -43°; N10 on C11 equatorial; C3 on C16 equatorial	18.3

C=C[C@@]1(OC(F)(F)F)CO[C@@H](OC(F)(F)F)c2c1coc2OC:

conformer	shape	relative energy (kJ/mol)
1	C1-C2-C3-O4 -5°; C2-C3-O4-C5 -94°; C3-O4-C5-F6 167°; O10-C11-O12-C13 -61°; C11-O12-C13-F14 -43°	0.0
2	C1-C2-C3-O4 -4°; C2-C3-O4-C5 -95°; C3-O4-C5-F6 -74°; O10-C11-O12-C13 -87°; C11-O12-C13-F14 177°	1.5
3	C1-C2-C3-O4 155°; C2-C3-O4-C5 -84°; C3-O4-C5-F6 162°; O10-C11-O12-C13 -89°; C11-O12-C13-F14 56°	2.4
4	C1-C2-C3-O4 -3°; C2-C3-O4-C5 170°; C3-O4-C5-F6 -73°; O10-C11-O12-C13 -63°; C11-O12-C13-F14 -163°	5.7
5	C1-C2-C3-O4 144°; C2-C3-O4-C5 -46°; C3-O4-C5-F6 81°; O10-C11-O12-C13 -86°; C11-O12-C13-F14 58°	7.3

C=C[C@@]1(OC(F)(F)F)CO[C@H](OC(F)(F)F)c2c1coc2OC:

conformer	shape	relative energy (kJ/mol)
1	C1-C2-C3-O4 128°; C2-C3-O4-C5 -40°; C3-O4-C5-F6 -45°; O10-C11-O12-C13 88°; C11-O12-C13-F14 -177°	0.0
2	C1-C2-C3-O4 126°; C2-C3-O4-C5 158°; C3-O4-C5-F6 166°; O10-C11-O12-C13 89°; C11-O12-C13-F14 -176°	4.7
3	C1-C2-C3-O4 141°; C2-C3-O4-C5 -78°; C3-O4-C5-F6 153°; O10-C11-O12-C13 87°; C11-O12-C13-F14 63°	4.8
4	C1-C2-C3-O4 143°; C2-C3-O4-C5 -77°; C3-O4-C5-F6 34°; O10-C11-O12-C13 75°; C11-O12-C13-F14 173°	5.8
5	C1-C2-C3-O4 7°; C2-C3-O4-C5 88°; C3-O4-C5-F6 -164°; O10-C11-O12-C13 87°; C11-O12-C13-F14 -57°	8.3

C=C[C@@]1(O[C@@H](S)CO)CC[C@@H](O[C@H](OC)C2(O)CCC2)CN1:

conformer	shape	relative energy (kJ/mol)
1	C1-C2-C3-O4 -118°; C2-C3-O4-C5 60°; C3-O4-C5-S6 104°; O4-C5-S6-H27 -118°; O4-C5-C7-O8 178°; C2 on C3 equatorial; O4 on C3 axial; O12 on C11 axial; hydrogen bond O17-H···O14 2.12 Å	0.0
2	C1-C2-C3-O4 -116°; C2-C3-O4-C5 60°; C3-O4-C5-S6 105°; O4-C5-S6-H27 59°; O4-C5-C7-O8 179°; C2 on C3 equatorial; O4 on C3 axial; O12 on C11 axial	2.0
3	C1-C2-C3-O4 138°; C2-C3-O4-C5 -59°; C3-O4-C5-S6 107°; O4-C5-S6-H27 59°; O4-C5-C7-O8 179°; hydrogen bond O17-H···O14 2.19 Å	21.9
4	C1-C2-C3-O4 140°; C2-C3-O4-C5 -52°; C3-O4-C5-S6 115°; O4-C5-S6-H27 59°; O4-C5-C7-O8 66°; hydrogen bond O17-H···O12 2.16 Å	24.7
5	C1-C2-C3-O4 79°; C2-C3-O4-C5 59°; C3-O4-C5-S6 106°; O4-C5-S6-H27 168°; O4-C5-C7-O8 179°; C2 on C3 axial; O4 on C3 equatorial; O12 on C11 equatorial	42.1

C=C[C@@]1(O[C@@H](S)CO)CC[C@H](O[C@@H](OC)C2(O)CCC2)CN1:

conformer	shape	relative energy (kJ/mol)
1	C1-C2-C3-O4 -113°; C2-C3-O4-C5 179°; C3-O4-C5-S6 -76°; O4-C5-S6-H27 104°; O4-C5-C7-O8 -79°; C2 on C3 axial; O4 on C3 equatorial; O12 on C11 axial; hydrogen bond O8-H···N22 1.94 Å	0.0
2	C1-C2-C3-O4 126°; C2-C3-O4-C5 -62°; C3-O4-C5-S6 107°; O4-C5-S6-H27 58°; O4-C5-C7-O8 -180°	2.5
3	C1-C2-C3-O4 -21°; C2-C3-O4-C5 -65°; C3-O4-C5-S6 130°; O4-C5-S6-H27 68°; O4-C5-C7-O8 69°; hydrogen bond O8-H···N22 1.86 Å	2.9
4	C1-C2-C3-O4 113°; C2-C3-O4-C5 -55°; C3-O4-C5-S6 109°; O4-C5-S6-H27 175°; O4-C5-C7-O8 -179°; C2 on C3 equatorial; O4 on C3 axial; O12 on C11 equatorial	5.2
5	C1-C2-C3-O4 147°; C2-C3-O4-C5 -64°; C3-O4-C5-S6 121°; O4-C5-S6-H27 167°; O4-C5-C7-O8 180°	10.4

C=C[C@@]1(O[C@@H](S)CO)CC[C@H](O[C@H](OC)C2(O)CCC2)CN1:

conformer	shape	relative energy (kJ/mol)
1	C1-C2-C3-O4 7°; C2-C3-O4-C5 -166°; C3-O4-C5-S6 96°; O4-C5-S6-H27 77°; O4-C5-C7-O8 59°; C2 on C3 axial; O4 on C3 equatorial; O12 on C11 axial	0.0
2	C1-C2-C3-O4 129°; C2-C3-O4-C5 -168°; C3-O4-C5-S6 112°; O4-C5-S6-H27 69°; O4-C5-C7-O8 171°; C2 on C3 axial; O4 on C3 equatorial; O12 on C11 axial; hydrogen bond O8-H···O17 2.10 Å	6.4
3	C1-C2-C3-O4 115°; C2-C3-O4-C5 -57°; C3-O4-C5-S6 105°; O4-C5-S6-H27 158°; O4-C5-C7-O8 -179°; C2 on C3 equatorial; O4 on C3 axial; O12 on C11 equatorial	6.5
4	C1-C2-C3-O4 -15°; C2-C3-O4-C5 -71°; C3-O4-C5-S6 131°; O4-C5-S6-H27 68°; O4-C5-C7-O8 71°; hydrogen bond O8-H···N22 1.94 Å; hydrogen bond O17-H···O14 2.18 Å	16.2
5	C1-C2-C3-O4 137°; C2-C3-O4-C5 -50°; C3-O4-C5-S6 -43°; O4-C5-S6-H27 -77°; O4-C5-C7-O8 43°; C2 on C3 equatorial; O4 on C3 axial; O12 on C11 equatorial; hydrogen bond O8-H···O4 2.13 Å	16.4